Tautomeric equilibria (calculated, isolated molecules, 298.15 K, from a machine-learned potential, ±0.5 kcal/mol):

tautomer A: tautomer B; ΔH (A to B) (kcal/mol); ΔG (A to B) (kcal/mol)
CC(=O)NC1CCC(Cc2ccccc2)C1: CC(O)=NC1CCC(Cc2ccccc2)C1; 14.7; 14.5
CC(=O)NC1CCC(Cc2ccccc2)C1: C=C(O)NC1CCC(Cc2ccccc2)C1; 26.4; 26.1
CC(=O)NC1CCC(N(C)C)C1: C=C(O)NC1CCC(N(C)C)C1; 24.4; 25.7
CC(=O)NC1CCC(N(C)C)C1: CC(O)=NC1CCC(N(C)C)C1; 12.9; 13.6
CC(=O)NC1CCC(O)C1: CC(O)=NC1CCC(O)C1; 13.7; 12.9
CC(=O)NC1CCC(O)C1: C=C(O)NC1CCC(O)C1; 27.3; 27.0